Computed electron affinities of radicals (isolated molecules, 298.15 K, from a machine-learned potential, ±0.6 kcal/mol)

radical	anion	electron affinity (kcal/mol)
CO[CH]C(=O)OC(C)Cc1ccc(OC)cc1	CO[CH-]C(=O)OC(C)Cc1ccc(OC)cc1	35.3
CO[CH]C(=O)OC(C)CC#N	CO[CH-]C(=O)OC(C)CC#N	39.7
COC[CH]C(=O)OC(C)C	COC[CH-]C(=O)OC(C)C	42.6
COC[CH]C(=O)OC(C)CC(=O)OC	COC[CH-]C(=O)OC(C)CC(=O)OC	47.6
COCCC(=O)OC(C)[CH]C(=O)OC	COCCC(=O)OC(C)[CH-]C(=O)OC	50.1